Reaction enthalpies from bond strengths (calculated, gas phase, 298.15 K, bond dissociation enthalpies in kJ/mol, machine-learned potential, ±2 kJ/mol):

N#CCOC(=O)NCC(=O)O + hydrogen fluoride (F) → O=C(O)CNC(=O)OCF + hydrogen cyanide (C#N); broken C-C in N#CCOC(=O)NCC(=O)O 479, F-H in hydrogen fluoride (F) 570; formed C-F in O=C(O)CNC(=O)OCF 484, C-H in hydrogen cyanide (C#N) 528; ΔH 1049 - 1012 = 37 kJ/mol

CC(=O)c1cc2ccc(N(C)C)cc2o1 + chlorine (ClCl) → hydrogen chloride (Cl) + CC(=O)c1cc2c(Cl)cc(N(C)C)cc2o1; broken H-C in CC(=O)c1cc2ccc(N(C)C)cc2o1 474, Cl-Cl in chlorine (ClCl) 242; formed H-Cl in hydrogen chloride (Cl) 431, C-Cl in CC(=O)c1cc2c(Cl)cc(N(C)C)cc2o1 409; ΔH 716 - 840 = -124 kJ/mol